## Computed electron affinities of radicals (gas phase, 298.15 K, ±0.5 kcal/mol)

radical	anion	electron affinity (kcal/mol)
[O]c1cc(C=O)on1	O=Cc1cc([O-])no1	75.0